## Isomers of C15H13ClO2, calculated (gas phase, 298.15 K, machine-learned potential, ±0.8 kcal/mol)

{"isomer": "O=C(O)CCc1cccc(-c2ccc(Cl)cc2)c1", "delta_h_relative_to_the_lowest_isomer_listed_kcal_per_mol": 0.0}
{"isomer": "O=C(OCCc1ccccc1)c1cccc(Cl)c1", "delta_h_relative_to_the_lowest_isomer_listed_kcal_per_mol": 12.1}
{"isomer": "O=C(Cc1ccccc1)OCc1ccc(Cl)cc1", "delta_h_relative_to_the_lowest_isomer_listed_kcal_per_mol": 13.5}
{"isomer": "O=C(OCCl)c1cccc(Cc2ccccc2)c1", "delta_h_relative_to_the_lowest_isomer_listed_kcal_per_mol": 13.5}